## Heats of reaction, computed (isolated molecules, 298.15 K, ±0.03 eV)

reaction: reaction enthalpy (eV)
CC(=O)Oc1cscc1C(C)=O + ClCl (chlorine) ⇌ CC(=O)Oc1cscc1C(=O)CCl + Cl (hydrogen chloride): -1.046
O=[N+]([O-])C1CC(S)CO1 + 3 [H][H] (hydrogen) ⇌ NC1CC(S)CO1 + 2 O (water): -4.673
O=C(NCCO)OCO + ClCl (chlorine) ⇌ O=C(NC(Cl)CO)OCO + Cl (hydrogen chloride): -1.253